Tautomers, calculated (isolated molecules, 298.15 K, ±0.6 kcal/mol)

tautomer A              tautomer B              ΔH (A to B) (kcal/mol)  ΔG (A to B) (kcal/mol)
CC(=O)NC1CCCCC1N(C)C    C=C(O)NC1CCCCC1N(C)C    25.4                    26.4
CC(=O)NC1CCCCC1N(C)C    CC(O)=NC1CCCCC1N(C)C    12.3                    13.8
CC(=O)NC1CCCCC1OC(C)=O  CC(=O)OC1CCCCC1N=C(C)O  12.4                    13.7
CC(=O)NC1CCCCC1OC(C)=O  C=C(O)NC1CCCCC1OC(C)=O  27.3                    27.9
CC(=O)NC1CCCCC1OC(C)=O  C=C(O)OC1CCCCC1NC(C)=O  27.1                    28.2
CC(=O)NC1CCCCC1OC(C)=O  C=C(O)OC1CCCCC1N=C(C)O  43.3                    43.9